## Enthalpies of isomers, computed (isolated molecules, 298.15 K)

### C15H20N6O (±0.014 eV)

| isomer | relative enthalpy (eV) |
| --- | --- |
| N#C[C@H]1CC[C@H]2OC[C@@]2(CNc2ncc3c(n2)NCNC3)C1 | 0.000 |
| N#C[C@H]1CC[C@@H]2OC[C@]2(CNc2ncc3c(n2)NCNC3)C1 | 0.015 |
| N#C[C@H]1CC[C@@H]2OC[C@@]2(CNc2ncc3c(n2)NCNC3)C1 | 0.535 |
| N#C[C@H]1CC[C@H]2OC[C@]2(CNc2ncc3c(n2)NCNC3)C1 | 0.632 |

### C7H18OSi2 (±0.02 eV)

| isomer | relative enthalpy (eV) |
| --- | --- |
| C=C(C)[SiH2]OC[Si](C)(C)C | 0.000 |
| C=CC[SiH2]OC[Si](C)(C)C | 0.041 |
| C=CCCO[SiH2][Si](C)(C)C | 0.401 |
| C[Si](C)(C)C[C@H]([SiH3])CC=O | 0.784 |

### C6H9BrOS (±0.008 eV)

| isomer | relative enthalpy (eV) |
| --- | --- |
| CC#CC[C@H](Br)[S@@](C)=O | 0.000 |
| CC#CC[C@H](Br)[S@](C)=O | 0.027 |

### C9H19BO2 (±0.01 eV)

| isomer | relative enthalpy (eV) |
| --- | --- |
| CC[C@]1(C)CCCC[C@H]1B(O)O | 0.000 |
| CC[C@]1(C)CCCC[C@@H]1B(O)O | 0.047 |

### C17H26N2O2 (±0.013 eV)

| isomer | relative enthalpy (eV) |
| --- | --- |
| CC(=O)[C@]1(CCc2ccccc2CCO)CCC[C@H]1NN | 0.000 |
| CC(=O)[C@]1(CCc2ccccc2CCO)CCC[C@@H]1NN | 0.216 |

### C6H10N2O3 (±0.009 eV)

| isomer | relative enthalpy (eV) |
| --- | --- |
| CC(=O)N/C(O)=C\C(=O)CN | 0.000 |
| CC(=O)N/C(O)=C/C(=O)CN | 0.079 |

### C13H15BrClNO3 (±0.013 eV)

| isomer | relative enthalpy (eV) |
| --- | --- |
| C[C@H]1N[C@](Br)(C(=O)O)C[C@@H]1[C@@H](O)c1ccccc1Cl | 0.000 |
| C[C@H]1N[C@@](Br)(C(=O)O)C[C@H]1[C@H](O)c1ccccc1Cl | 0.011 |
| C[C@H]1N[C@](Br)(C(=O)O)C[C@H]1[C@H](O)c1ccccc1Cl | 0.205 |
| C[C@H]1N[C@](Br)(C(=O)O)C[C@H]1[C@@H](O)c1ccccc1Cl | 0.211 |

### C10H15F3 (±0.01 eV)

| isomer | relative enthalpy (eV) |
| --- | --- |
| FC(F)(F)[C@@H]1CC[C@@H](C2CC2)CC1 | 0.000 |
| FC(F)(F)[C@@H]1CC[C@H](C2CC2)CC1 | 0.101 |